## Bond dissociation enthalpies (calculated, gas phase, 298.15 K, some bonds left out, machine-learned potential, ±0.019 eV)

### CC(=O)C1C=N1

bond,radicals formed,bond dissociation enthalpy (eV)
C-C,[CH3] + O=[C]C1C=N1,3.736
C-C,C[C]=O + [CH]1C=N1,3.862
C-H,[CH2]C(=O)C1C=N1 + [H],4.185
C-H,CC(=O)[C]1C=N1 + [H],4.344
C-H,CC(=O)C1[C]=N1 + [H],4.334

### CC(=O)CC1C=N1

bond,radicals formed,bond dissociation enthalpy (eV)
C-C,[CH3] + O=[C]CC1C=N1,3.705
C-C,[CH2]C(C)=O + [CH]1C=N1,3.844
C-H,[CH2]C(=O)CC1C=N1 + [H],4.191
C-H,CC(=O)[CH]C1C=N1 + [H],3.791
C-H,CC(=O)C[C]1C=N1 + [H],4.414
C-H,CC(=O)CC1[C]=N1 + [H],4.313

### CC(=O)OC1C=N1

bond,radicals formed,bond dissociation enthalpy (eV)
C-C,[CH3] + O=[C]OC1C=N1,4.057
C-O,CC([O])=O + [CH]1C=N1,4.069
C-H,[CH2]C(=O)OC1C=N1 + [H],4.272
C-H,CC(=O)O[C]1C=N1 + [H],4.584
C-H,CC(=O)OC1[C]=N1 + [H],4.270